Computed bond strengths (isolated molecules, 298.15 K, ±0.5 kcal/mol):

CSc1ccc2nc(SC)[nH]c2c1:

bond: radicals formed; bond dissociation enthalpy (kcal/mol)
C-S: [CH3] + CSc1nc2ccc([S])cc2[nH]1; 64.6
C-S: CSc1ccc2nc([S])[nH]c2c1 + [CH3]; 65.4
C-S: C[S] + CSc1nc2cc[c]cc2[nH]1; 86.3
N-H: CSC1=Nc2ccc(SC)cc2[N]1 + [H]; 89.2
C-S: CSc1ccc2n[c][nH]c2c1 + C[S]; 92.6
C-H: [CH2]Sc1ccc2nc(SC)[nH]c2c1 + [H]; 93.3
C-H: [CH2]Sc1nc2ccc(SC)cc2[nH]1 + [H]; 95.8
C-H: CSc1[c]cc2nc(SC)[nH]c2c1 + [H]; 112.6
C-H: CSc1[c]c2[nH]c(SC)nc2cc1 + [H]; 113.2
C-H: CSc1c[c]c2nc(SC)[nH]c2c1 + [H]; 114.4

C=CCC(=O)c1cccc(F)c1:

C-C: [CH2]C=C + O=[C]c1cccc(F)c1; 69.4
C-H: C=C[CH]C(=O)c1cccc(F)c1 + [H]; 80.7
C-C: [CH]=C + [CH2]C(=O)c1cccc(F)c1; 94.4
C-C: C=CC[C]=O + Fc1c[c]ccc1; 97.5
C-H: C=[C]CC(=O)c1cccc(F)c1 + [H]; 108.1
C-H: [CH]=CCC(=O)c1cccc(F)c1 + [H]; 111.1
C-H: C=CCC(=O)c1[c]ccc(F)c1 + [H]; 112.7
C-H: C=CCC(=O)c1c[c]cc(F)c1 + [H]; 113.2
C-H: C=CCC(=O)c1[c]c(F)ccc1 + [H]; 114.4
C-H: C=CCC(=O)c1cc[c]c(F)c1 + [H]; 115.4
C-F: C=CCC(=O)c1c[c]ccc1 + [F]; 126.2

Nc1nc(CO)ns1:

C-H: Nc1nc([CH]O)ns1 + [H]; 82.0
C-O: [CH2]c1nsc(N)n1 + [OH]; 84.3
N-H: [NH]c1nc(CO)ns1 + [H]; 94.3
C-C: Nc1n[c]ns1 + [CH2]O; 102.8
O-H: Nc1nc(C[O])ns1 + [H]; 108.2
C-N: [NH2] + OCc1n[c]sn1; 109.5